Computed conformers of O=S(=O)(Nc1cnccn1)c1cnoc1 (gas phase, atoms numbered as in the SMILES, hydrogens last, ±0.1 kcal/mol)

{"conformer": "1", "shape": "O1-S2-N4-C5 58°; S2-N4-C5-C6 -40°; O1-S2-C11-C12 168°", "relative_energy_kcal_per_mol": 0.00}
{"conformer": "2", "shape": "O1-S2-N4-C5 -60°; S2-N4-C5-C6 41°; O1-S2-C11-C12 -168°", "relative_energy_kcal_per_mol": 0.00}
{"conformer": "3", "shape": "O1-S2-N4-C5 171°; S2-N4-C5-C6 52°; O1-S2-C11-C12 167°", "relative_energy_kcal_per_mol": 0.30}
{"conformer": "4", "shape": "O1-S2-N4-C5 46°; S2-N4-C5-C6 -168°; O1-S2-C11-C12 158°", "relative_energy_kcal_per_mol": 1.71}